# Reaction energies, computed (gas phase, 298.15 K, ±0.8 kcal/mol)

reaction: heat of reaction (kcal/mol) | Gibbs energy of reaction (kcal/mol) | log10 K
- CN(C)c1ncc(Cc2cccc(Cl)c2)cn1 + Cl = CN(C)c1ncc(Cc2ccccc2)cn1 + ClCl: 29.6 | 28.7 | -21.1
- CN(C)c1ncc(Cc2cccc([N+](=O)[O-])c2)cn1 + O = CN(C)c1ncc(Cc2ccccc2)cn1 + O[N+](=O)[O-]: 30.7 | 28.9 | -21.2
- CN(C)c1ncc(Cc2ccccc2[N+](=O)[O-])cn1 + O = CN(C)c1ncc(Cc2ccccc2)cn1 + O[N+](=O)[O-]: 28.7 | 26.7 | -19.6
- Cc1ccccc1 + Cc1cnc(N(C)C)nc1 = CN(C)c1ncc(Cc2ccccc2)cn1 + C: -2.6 | 1.3 | -0.9
- CN(CCl)c1ncc(Cc2ccccc2)cn1 + Cl = CN(C)c1ncc(Cc2ccccc2)cn1 + ClCl: 32.5 | 31.0 | -22.7
- CN(C)c1ncc(C(Cl)c2ccccc2)cn1 + Cl = CN(C)c1ncc(Cc2ccccc2)cn1 + ClCl: 28.3 | 27.8 | -20.4
- CN(C)c1ncc(Cc2ccccc2Cl)cn1 + Cl = CN(C)c1ncc(Cc2ccccc2)cn1 + ClCl: 30.1 | 29.2 | -21.4
- CN(CCl)c1ncc(Cl)cn1 + Cl = CN(C)c1ncc(Cl)cn1 + ClCl: 31.9 | 30.4 | -22.3
- CN(C)c1ncc(Cl)c([N+](=O)[O-])n1 + O = CN(C)c1ncc(Cl)cn1 + O[N+](=O)[O-]: 23.8 | 22.9 | -16.8
- CN(C)c1ncc(Cl)c(Cl)n1 + Cl = CN(C)c1ncc(Cl)cn1 + ClCl: 30.0 | 29.5 | -21.6
- CN(C)c1ncc(F)c(Cl)n1 + Cl = CN(C)c1ncc(F)cn1 + ClCl: 29.7 | 29.4 | -21.5
- CN(CCl)c1ncc(F)cn1 + Cl = CN(C)c1ncc(F)cn1 + ClCl: 32.2 | 31.0 | -22.7
- CN(C)c1ncc(F)c([N+](=O)[O-])n1 + O = CN(C)c1ncc(F)cn1 + O[N+](=O)[O-]: 23.1 | 22.2 | -16.3
- CN(C)c1ncc(N)cn1 + 2 O = CN(C)c1ncc([N+](=O)[O-])cn1 + 3 [H][H]: 106.4 | 102.7 | -75.3
- CN(C)c1ncc([N+](=O)[O-])c(Cl)n1 + Cl = CN(C)c1ncc([N+](=O)[O-])cn1 + ClCl: 25.0 | 24.4 | -17.9
- CN(C)c1ncc([N+](=O)[O-])c([N+](=O)[O-])n1 + O = CN(C)c1ncc([N+](=O)[O-])cn1 + O[N+](=O)[O-]: 20.2 | 18.7 | -13.7
- CN(CCl)c1ncc([N+](=O)[O-])cn1 + Cl = CN(C)c1ncc([N+](=O)[O-])cn1 + ClCl: 30.4 | 28.6 | -21.0
- CO + O=C(O)c1cnc(Br)nc1 = COC(=O)c1cnc(Br)nc1 + O: -5.5 | -4.3 | 3.1
- COC=O + Cc1cnc(Br)nc1 = COC(=O)c1cnc(Br)nc1 + C: -7.7 | -4.9 | 3.6
- COC(=O)c1cnc(Br)nc1Cl + Cl = COC(=O)c1cnc(Br)nc1 + ClCl: 25.5 | 24.8 | -18.2
- O=C(OCCl)c1cnc(Br)nc1 + Cl = COC(=O)c1cnc(Br)nc1 + ClCl: 25.9 | 25.5 | -18.7
- COC(=O)c1cnc(Cl)nc1 + Br = COC(=O)c1cnc(Br)nc1 + Cl: -0.1 | -0.1 | 0.1
- COC(=O)c1cnc(Br)nc1[N+](=O)[O-] + O = COC(=O)c1cnc(Br)nc1 + O[N+](=O)[O-]: 20.8 | 19.3 | -14.2
- COC(=O)c1cnc(C#N)nc1[N+](=O)[O-] + O = COC(=O)c1cnc(C#N)nc1 + O[N+](=O)[O-]: 19.6 | 18.3 | -13.4
- CO + N#Cc1ncc(C(=O)O)cn1 = COC(=O)c1cnc(C#N)nc1 + O: -5.7 | -4.5 | 3.3
- COC(=O)c1cnc(C#N)nc1Cl + Cl = COC(=O)c1cnc(C#N)nc1 + ClCl: 25.1 | 24.4 | -17.9
- COC(=O)c1cnc(C(N)=O)nc1 = COC(=O)c1cnc(C#N)nc1 + O: 22.5 | 11.2 | -8.2
- N#Cc1ncc(C(=O)OCCl)cn1 + Cl = COC(=O)c1cnc(C#N)nc1 + ClCl: 27.0 | 26.1 | -19.1
- COC=O + Cc1cnc(C#N)nc1 = COC(=O)c1cnc(C#N)nc1 + C: -6.6 | -3.9 | 2.8
- C#N + COC(=O)c1cnc(C)nc1 = COC(=O)c1cnc(C#N)nc1 + C: 0.6 | 1.7 | -1.2